## Bond dissociation enthalpies, computed (gas phase, 298.15 K, ±2 kJ/mol)

### O=C(O)C1CC(C2CC2)C(=O)O1

bond: radicals formed, bond dissociation enthalpy (kJ/mol)
- O-H: [O]C(=O)C1CC(C2CC2)C(=O)O1 + [H], 466
- C-O: O=[C]C1CC(C2CC2)C(=O)O1 + [OH], 458
- C-H: O=C(O)C1CC(C2[CH]C2)C(=O)O1 + [H], 457
- C-H: O=C(O)C1CC([C]2CC2)C(=O)O1 + [H], 443
- C-H: O=C(O)C1[CH]C(C2CC2)C(=O)O1 + [H], 419
- C-C: O=C1[CH]CC(C(=O)O)O1 + [CH]1CC1, 393
- C-H: O=C(O)[C]1CC(C2CC2)C(=O)O1 + [H], 370
- C-C: O=[C]O + O=C1O[CH]CC1C1CC1, 367
- C-H: O=C1OC(C(=O)O)C[C]1C1CC1 + [H], 366

### OCCC=CC1CO1

- C-H: OCC[C]=CC1CO1 + [H], 453
- C-H: OCCC=[C]C1CO1 + [H], 452
- C-C: [CH]=CCCO + [CH]1CO1, 451
- O-H: [O]CCC=CC1CO1 + [H], 444
- C-H: OCCC=CC1[CH]O1 + [H], 436
- C-C: [CH2]CO + [CH]=CC1CO1, 430
- C-O: [OH] + [CH2]CC=CC1CO1, 400
- C-H: O[CH]CC=CC1CO1 + [H], 394
- C-H: OCCC=C[C]1CO1 + [H], 390
- C-H: OC[CH]C=CC1CO1 + [H], 361
- C-C: [CH2]O + [CH2]C=CC1CO1, 300

### CN(C)c1cc(CN)cc(C=O)n1

- C-H: CN(C)c1cc(CN)[c]c(C=O)n1 + [H], 486
- C-H: CN(C)c1[c]c(CN)cc(C=O)n1 + [H], 469
- N-H: CN(C)c1cc(C[NH])cc(C=O)n1 + [H], 426
- C-N: C[N]C + NCc1c[c]nc(C=O)c1, 407
- C-C: CN(C)c1c[c]cc(C=O)n1 + [CH2]N, 401
- C-C: CN(C)c1cc(CN)c[c]n1 + [CH]=O, 394
- C-H: CN(C)c1cc(CN)cc([C]=O)n1 + [H], 389
- C-H: [CH2]N(C)c1cc(CN)cc(C=O)n1 + [H], 379
- C-H: CN(C)c1cc([CH]N)cc(C=O)n1 + [H], 334
- C-N: [CH3] + C[N]c1cc(CN)cc(C=O)n1, 315
- C-N: [CH2]c1cc(C=O)nc(N(C)C)c1 + [NH2], 315

### CC(=O)Nc1ccc(C(F)(F)F)[nH]1

- C-H: CC(=O)Nc1c[c]c(C(F)(F)F)[nH]1 + [H], 505
- C-H: CC(=O)Nc1[c]cc(C(F)(F)F)[nH]1 + [H], 505
- C-N: CC([NH])=O + FC(F)(F)c1cc[c][nH]1, 500
- C-F: CC(=O)Nc1ccc([C](F)F)[nH]1 + [F], 500
- C-C: CC(=O)Nc1cc[c][nH]1 + F[C](F)F, 494
- C-H: [CH2]C(=O)Nc1ccc(C(F)(F)F)[nH]1 + [H], 409
- C-C: [CH3] + O=[C]Nc1ccc(C(F)(F)F)[nH]1, 382
- N-H: CC(=O)NC1=CC=C(C(F)(F)F)[N]1 + [H], 365
- N-H: CC(=O)[N]c1ccc(C(F)(F)F)[nH]1 + [H], 361
- C-N: C[C]=O + [NH]c1ccc(C(F)(F)F)[nH]1, 323